Computed bond dissociation enthalpy by substituent (isolated molecules, 298.15 K, ±3 kJ/mol):

substituent: molecule, product, bond dissociation enthalpy (kJ/mol)
- dimethylamino: CC(=O)NCOC(=O)c1cccc(N(C)C)c1, CC(=O)NCO[C]=O + CN(C)c1c[c]ccc1, 455
- methoxy: COc1cccc(C(=O)OCNC(C)=O)c1, COc1c[c]ccc1 + CC(=O)NCO[C]=O, 455
- hydroxy: CC(=O)NCOC(=O)c1cccc(O)c1, CC(=O)NCO[C]=O + Oc1c[c]ccc1, 455
- mercapto: CC(=O)NCOC(=O)c1cccc(S)c1, CC(=O)NCO[C]=O + Sc1c[c]ccc1, 453
- formyl: CC(=O)NCOC(=O)c1cccc(C=O)c1, CC(=O)NCO[C]=O + O=Cc1c[c]ccc1, 453
- methylthio: CSc1cccc(C(=O)OCNC(C)=O)c1, CSc1c[c]ccc1 + CC(=O)NCO[C]=O, 455
- fluoro: CC(=O)NCOC(=O)c1cccc(F)c1, CC(=O)NCO[C]=O + Fc1c[c]ccc1, 453
- isopropyl: CC(=O)NCOC(=O)c1cccc(C(C)C)c1, CC(=O)NCO[C]=O + CC(C)c1c[c]ccc1, 455
- H: CC(=O)NCOC(=O)c1ccccc1, CC(=O)NCO[C]=O + [c]1ccccc1, 454
- methoxycarbonyl: COC(=O)c1cccc(C(=O)OCNC(C)=O)c1, COC(=O)c1c[c]ccc1 + CC(=O)NCO[C]=O, 454
- cyclopropyl: CC(=O)NCOC(=O)c1cccc(C2CC2)c1, CC(=O)NCO[C]=O + [c]1cccc(C2CC2)c1, 455
- acetyl: CC(=O)NCOC(=O)c1cccc(C(C)=O)c1, CC(=O)NCO[C]=O + CC(=O)c1c[c]ccc1, 454
- hydroxymethyl: CC(=O)NCOC(=O)c1cccc(CO)c1, CC(=O)NCO[C]=O + OCc1c[c]ccc1, 454
- methyl: CC(=O)NCOC(=O)c1cccc(C)c1, CC(=O)NCO[C]=O + Cc1c[c]ccc1, 454
- nitro: CC(=O)NCOC(=O)c1cccc([N+](=O)[O-])c1, CC(=O)NCO[C]=O + O=[N+]([O-])c1c[c]ccc1, 452
- cyano: CC(=O)NCOC(=O)c1cccc(C#N)c1, CC(=O)NCO[C]=O + N#Cc1c[c]ccc1, 452
- methylsulfonyl: CC(=O)NCOC(=O)c1cccc(S(C)(=O)=O)c1, CC(=O)NCO[C]=O + CS(=O)(=O)c1c[c]ccc1, 452
- aminomethyl: CC(=O)NCOC(=O)c1cccc(CN)c1, CC(=O)NCO[C]=O + NCc1c[c]ccc1, 455
- vinyl: C=Cc1cccc(C(=O)OCNC(C)=O)c1, C=Cc1c[c]ccc1 + CC(=O)NCO[C]=O, 454
- bromo: CC(=O)NCOC(=O)c1cccc(Br)c1, CC(=O)NCO[C]=O + Brc1c[c]ccc1, 452